Distorted molecules, computed positions (Å) and forces (eV/Å, ±0.009). Atoms in the order of the SMILES, hydrogens last

**O=C1OC[C@@H](S)[C@H]1CCl**

Energy above the relaxed shape: 0.277 eV

{"atoms": ["O", "C", "O", "C", "C", "S", "C", "C", "Cl", "H", "H", "H", "H", "H", "H", "H"],
 "positions": [[1.816, 0.128, -1.765], [1.148, 0.411, -0.816], [0.887, 1.689, -0.45], [0.058, 1.7, 0.726], [-0.659, 0.353, 0.715], [-2.171, 0.388, -0.289], [0.457, -0.531, 0.158], [0.093, -1.848, -0.477], [-0.55, -2.853, 0.65], [-0.61, 2.552, 0.655], [0.699, 1.798, 1.604], [-0.98, 0.047, 1.707], [-1.627, 1.016, -1.342], [1.172, -0.713, 0.968], [0.975, -2.328, -0.888], [-0.654, -1.722, -1.254]],
 "forces": [[0.009, 0.017, -0.012], [-0.005, -0.036, 0.068], [-0.013, 0.1, -0.007], [0.011, -0.016, 0.008], [0.01, 0.002, -0.012], [-0.01, 0.001, -0.008], [0.208, 0.321, -0.3], [1.235, 1.841, -2.214], [-1.717, -2.697, 2.975], [0.007, -0.007, -0.002], [0.0, 0.002, -0.001], [-0.013, 0.008, 0.012], [-0.002, -0.015, 0.007], [-0.013, -0.034, -0.006], [0.107, 0.265, -0.254], [0.186, 0.249, -0.254]]}

**N#C[C@@H]1COC(=O)[C@H]1CN**

Energy above the relaxed shape: 0.257 eV

{"atoms": ["N", "C", "C", "C", "O", "C", "O", "C", "C", "N", "H", "H", "H", "H", "H", "H", "H", "H"],
 "positions": [[-1.634, -0.075, -3.004], [-1.297, -0.233, -1.91], [-0.872, -0.408, -0.527], [-2.014, -0.243, 0.482], [-1.366, 0.131, 1.704], [-0.142, 0.655, 1.45], [0.589, 1.037, 2.315], [0.127, 0.644, -0.046], [1.594, 0.344, -0.441], [1.971, -0.913, 0.264], [-0.406, -1.388, -0.413], [-2.699, 0.548, 0.181], [-2.565, -1.159, 0.664], [-0.15, 1.63, -0.43], [2.184, 1.203, -0.02], [1.702, 0.266, -1.434], [2.177, -0.768, 1.244], [2.808, -1.279, -0.165]],
 "forces": [[-0.017, 0.011, -0.075], [0.01, -0.008, 0.094], [-0.09, 0.011, -0.002], [0.005, -0.052, -0.015], [0.051, 0.053, -0.058], [0.308, -0.083, -0.029], [-0.031, 0.019, -0.006], [0.325, -0.089, -0.774], [-0.498, 0.754, 6.138], [-0.014, 0.133, -1.037], [-0.005, 0.01, 0.008], [-0.013, 0.016, -0.002], [-0.003, 0.001, 0.004], [-0.082, 0.005, 0.022], [-0.329, -0.572, -0.747], [0.383, -0.383, -3.516], [-0.052, 0.328, -0.095], [0.051, -0.154, 0.087]]}

**O=C(O)C(=O)/C=C/[C@@H](O)CCO**

Energy above the relaxed shape: 0.394 eV

{"atoms": ["O", "C", "O", "C", "O", "C", "C", "C", "O", "C", "C", "O", "H", "H", "H", "H", "H", "H", "H", "H", "H", "H"],
 "positions": [[3.318, 2.049, 0.574], [3.53, 1.021, -0.068], [4.684, 0.722, -0.641], [2.467, -0.119, -0.144], [2.807, -1.093, -0.764], [1.163, 0.129, 0.46], [0.184, -0.819, 0.399], [-1.159, -0.69, 0.944], [-1.288, 0.568, 1.633], [-2.26, -0.853, -0.097], [-2.173, 0.145, -1.2], [-2.586, 1.491, -0.756], [4.566, -0.191, -0.983], [1.072, 1.045, 0.985], [0.433, -1.694, -0.149], [-1.236, -1.476, 1.733], [-2.111, 0.648, 2.07], [-3.213, -0.811, 0.377], [-2.087, -1.85, -0.541], [-1.222, 0.177, -1.686], [-2.901, -0.093, -1.967], [-2.008, 1.697, -0.07]],
 "forces": [[0.434, -1.719, -1.432], [-0.854, 1.636, 2.127], [-0.279, -0.504, -0.236], [0.429, 1.229, -0.291], [0.148, -1.24, -0.449], [-0.717, -1.23, 0.131], [1.876, 1.879, -0.337], [-1.217, 0.168, 1.946], [1.827, 0.047, -1.003], [1.526, -1.025, -0.299], [-1.727, 1.822, 0.017], [-0.839, -1.872, -2.205], [0.09, 0.4, 0.015], [-0.31, 0.608, 0.321], [-0.039, -0.833, -0.333], [-0.19, 0.131, -0.601], [-1.236, -0.256, 0.484], [-0.752, -0.083, 0.292], [-0.41, 0.187, 0.157], [0.833, 0.077, -0.08], [-0.101, -0.114, -0.091], [1.509, 0.692, 1.869]]}